# Reaction energies, computed (isolated molecules, 298.15 K, machine-learned potential, ±0.8 kcal/mol)

reaction: type | heat of reaction (kcal/mol) | ΔG (kcal/mol) | log10 K
CCc1oc(N)cc1C(=O)OC + O -> CCc1oc(N)cc1C(=O)O + CO: hydrolysis of the C(=O)-O bond | 4.8 | 3.6 | -2.6
CCc1oc(N)cc1C(=O)OC + ClCl -> CCc1oc(N)c(Cl)c1C(=O)OC + Cl: chlorination of the aromatic ring | -25.4 | -24.8 | 18.2
CCc1oc(NC(C)=O)cc1S(C)(=O)=O + ClCl -> CC(=O)Nc1cc(S(C)(=O)=O)c(CCCl)o1 + Cl: chlorination of a saturated carbon | -28.5 | -27.4 | 20.1
CCc1oc(NC(C)=O)cc1S(C)(=O)=O + C -> CC + CCc1oc(NC=O)cc1S(C)(=O)=O: exchange of groups with methane | 9.2 | 9.1 | -6.7
CCc1oc([N+](=O)[O-])cc1C + ClCl -> CCc1oc([N+](=O)[O-])c(Cl)c1C + Cl: chlorination of the aromatic ring | -24.6 | -24.0 | 17.6
CN(C)c1cc(C(F)(F)F)oc1O + ClCl -> CN(CCl)c1cc(C(F)(F)F)oc1O + Cl: chlorination of a saturated carbon | -34.5 | -33.5 | 24.5
CN(C)c1cc(C(F)(F)F)oc1O + C -> Cc1cc(N(C)C)c(O)o1 + FC(F)F: exchange of groups with methane | 1.6 | -0.3 | 0.2
CN(C)c1cc(C(F)(F)F)oc1S + O[N+](=O)[O-] -> CN(C)c1c(S)oc(C(F)(F)F)c1[N+](=O)[O-] + O: nitration of the aromatic ring with nitric acid | -19.7 | -17.7 | 12.9
CN(C)c1cc(C(F)(F)F)oc1S + C -> Cc1cc(N(C)C)c(S)o1 + FC(F)F: exchange of groups with methane | 0.2 | -1.7 | 1.3
CN(C)c1cc(F)c(O)o1 + ClCl -> CN(CCl)c1cc(F)c(O)o1 + Cl: chlorination of a saturated carbon | -32.4 | -31.7 | 23.2
CN(C)c1cc(F)c(O)o1 + ClCl -> CN(C)c1oc(O)c(F)c1Cl + Cl: chlorination of the aromatic ring | -22.7 | -22.3 | 16.4
CN(C)c1coc(C(C)(C)C)c1 + O[N+](=O)[O-] -> CN(C)c1coc(C(C)(C)C)c1[N+](=O)[O-] + O: nitration of the aromatic ring with nitric acid | -22.3 | -20.2 | 14.8
CN(C)c1coc(C(C)(C)C)c1 + C -> CC(C)C + Cc1cc(N(C)C)co1: exchange of groups with methane | 4.7 | 2.4 | -1.8
CN(C)c1oc(C(F)(F)F)cc1O + ClCl -> CN(CCl)c1oc(C(F)(F)F)cc1O + Cl: chlorination of a saturated carbon | -32.1 | -30.9 | 22.7
CN(C)c1oc(C(F)(F)F)cc1O + C -> Cc1cc(O)c(N(C)C)o1 + FC(F)F: exchange of groups with methane | 1.2 | -0.7 | 0.5